A relaxed molecule, computed positions (Å). Atoms in the order of the SMILES, hydrogens last

## N#C[C@H]1CC[C@H]1Cl

{"atoms": ["N", "C", "C", "C", "C", "C", "Cl", "H", "H", "H", "H", "H", "H"],
 "positions": [[-1.58, 2.04, 1.39], [-1.24, 1.27, 0.59], [-0.77, 0.33, -0.42], [0.73, 0.55, -0.76], [1.09, -0.51, 0.3], [-0.34, -1.04, 0.16], [-1.17, -1.66, 1.59], [-1.48, 0.31, -1.24], [0.94, 0.21, -1.77], [1.12, 1.55, -0.62], [1.23, -0.05, 1.28], [1.9, -1.21, 0.1], [-0.42, -1.79, -0.62]]}

Triple bond: N1#C2